**Geometry (calculated, gas phase, Å, at the energy minimum)**

CC[C@@H](C=O)CC(=O)O, C6H10O3

19
C6H10O3
C 2.207 -0.276 0.596
C 1.274 0.928 0.609
C -0.055 0.695 -0.124
C 0.216 0.531 -1.598
O -0.042 -0.461 -2.236
C -0.845 -0.480 0.418
C -2.257 -0.493 -0.102
O -2.807 0.419 -0.662
O -2.871 -1.661 0.164
H 1.777 -1.119 1.133
H 3.155 -0.030 1.071
H 2.419 -0.606 -0.422
H 1.053 1.215 1.638
H 1.774 1.785 0.152
H -0.656 1.604 -0.031
H 0.708 1.396 -2.081
H -0.383 -1.430 0.155
H -0.901 -0.437 1.507
H -3.767 -1.581 -0.187

Rotational constants (GHz): 2.587, 1.041, 0.924

CC[C@@H](C=O)CC(F)(F)F, C6H9F3O

19
C6H9F3O
C 1.969 0.104 -0.302
C 0.688 0.212 -1.118
C -0.521 -0.477 -0.467
C -0.290 -1.968 -0.479
O -0.361 -2.686 0.487
C -0.874 -0.025 0.944
C -1.304 1.411 1.039
F -1.790 1.688 2.254
F -2.266 1.709 0.152
F -0.297 2.271 0.821
H 1.892 0.654 0.634
H 2.810 0.517 -0.856
H 2.206 -0.934 -0.063
H 0.449 1.257 -1.304
H 0.839 -0.247 -2.099
H -1.383 -0.309 -1.122
H -0.030 -2.383 -1.471
H -1.697 -0.628 1.324
H -0.039 -0.167 1.627

Rotational constants (GHz): 1.883, 0.890, 0.743

CC[C@@H](C=O)CCC#N, C7H11NO

20
C7H11NO
C 0.481 -0.185 -2.365
C -0.491 0.601 -1.494
C -0.550 0.114 -0.038
C -1.164 -1.263 -0.014
O -0.632 -2.249 0.439
C 0.801 0.153 0.662
C 0.702 -0.023 2.180
C -0.113 1.027 2.794
N -0.771 1.868 3.236
H 1.508 -0.068 -2.021
H 0.437 0.162 -3.395
H 0.250 -1.251 -2.361
H -1.495 0.544 -1.922
H -0.218 1.656 -1.489
H -1.256 0.768 0.489
H -2.168 -1.331 -0.471
H 1.434 -0.646 0.279
H 1.290 1.103 0.441
H 1.693 0.008 2.630
H 0.262 -0.989 2.419

Rotational constants (GHz): 2.444, 1.000, 0.866